Conformers, calculated (isolated molecules, atoms numbered as in the SMILES, hydrogens last, from a machine-learned potential, ±0.4 kJ/mol)

N#CCC(=O)C(F)(F)F:

| conformer | shape | ΔE (kJ/mol) |
| --- | --- | --- |
| 1 | C2-C3-C4-O5 0°; C3-C4-C6-F7 59° | 0.0 |
| 2 | C2-C3-C4-O5 132°; C3-C4-C6-F7 82° | 4.4 |

N#CCC(=O)CB(O)O:

| conformer | shape | ΔE (kJ/mol) |
| --- | --- | --- |
| 1 | C2-C3-C4-O5 128°; C3-C4-C6-B7 145°; C4-C6-B7-O8 -158°; C6-B7-O8-H14 -178°; C6-B7-O9-H15 -2°; hydrogen bond O9-H···O5 1.97 Å | 0.0 |
| 2 | C2-C3-C4-O5 150°; C3-C4-C6-B7 97°; C4-C6-B7-O8 101°; C6-B7-O8-H14 -180°; C6-B7-O9-H15 0°; hydrogen bond O9-H···N1 2.12 Å | 4.7 |
| 3 | C2-C3-C4-O5 141°; C3-C4-C6-B7 121°; C4-C6-B7-O8 -143°; C6-B7-O8-H14 6°; C6-B7-O9-H15 -3°; hydrogen bond O9-H···O5 2.10 Å | 10.9 |
| 4 | C2-C3-C4-O5 -173°; C3-C4-C6-B7 66°; C4-C6-B7-O8 -179°; C6-B7-O8-H14 179°; C6-B7-O9-H15 -178° | 15.7 |
| 5 | C2-C3-C4-O5 100°; C3-C4-C6-B7 56°; C4-C6-B7-O8 89°; C6-B7-O8-H14 -175°; C6-B7-O9-H15 173° | 24.3 |